# Computed conformers of O=C([C@@H]1CCNC1)[C@H](CCCn1cnnc1)[C@H]1CC[C@H](CO)CC1 (gas phase, atoms numbered as in the SMILES, hydrogens last, from a machine-learned potential, ±0.1 kcal/mol)

conformer: shape | relative energy (kcal/mol)
1: O1-C2-C3-C4 73°; O1-C2-C8-C9 13°; C2-C8-C9-C10 134°; C8-C9-C10-C11 -82°; C9-C10-C11-N12 63°; C8 on C17 equatorial; C21 on C20 equatorial | 0.00
2: O1-C2-C3-C4 94°; O1-C2-C8-C9 91°; C2-C8-C9-C10 -71°; C8-C9-C10-C11 175°; C9-C10-C11-N12 176°; C8 on C17 equatorial; C21 on C20 equatorial | 1.14
3: O1-C2-C3-C4 94°; O1-C2-C8-C9 94°; C2-C8-C9-C10 141°; C8-C9-C10-C11 -75°; C9-C10-C11-N12 178°; C8 on C17 equatorial; C21 on C20 equatorial | 4.45
4: O1-C2-C3-C4 95°; O1-C2-C8-C9 143°; C2-C8-C9-C10 85°; C8-C9-C10-C11 83°; C9-C10-C11-N12 -69°; C8 on C17 equatorial; C21 on C20 equatorial | 4.54
5: O1-C2-C3-C4 -142°; O1-C2-C8-C9 94°; C2-C8-C9-C10 -81°; C8-C9-C10-C11 71°; C9-C10-C11-N12 51° | 6.94